Isomers, computed (gas phase, 298.15 K)

**C15H22F3N3O3 (±1.4 kJ/mol)**

| isomer | ΔH relative to the lowest isomer listed (kJ/mol) |
| --- | --- |
| CO[C@@]1(C)CN[C@@H]2[C@H](C)[C@](OCn3ccnc3)(OC(F)(F)F)C[C@@H]21 | 9 |
| CO[C@@]1(C)CN[C@@H]2[C@@H](C)[C@@](OCn3ccnc3)(OC(F)(F)F)C[C@H]21 | 40 |
| CO[C@@]1(C)CN[C@@H]2[C@@H](C)[C@@](OCn3ccnc3)(OC(F)(F)F)C[C@@H]21 | 0 |
| CO[C@@]1(C)CN[C@@H]2[C@@H](C)[C@](OCn3ccnc3)(OC(F)(F)F)C[C@H]21 | 40 |

**C10H12O3 (±1 kJ/mol)**

| isomer | ΔH relative to the lowest isomer listed (kJ/mol) |
| --- | --- |
| C#CC/C=C/C(=O)OCCC(C)=O | 0 |
| C#CC/C=C\C(=O)OCCC(C)=O | 7 |

**C8H9BrFN (±2 kJ/mol)**

| isomer | ΔH relative to the lowest isomer listed (kJ/mol) |
| --- | --- |
| FC[C@@H](Br)Cc1ccncc1 | 29 |
| N[C@@H](CBr)c1ccc(F)cc1 | 11 |
| Nc1ccc([C@@H](F)CBr)cc1 | 0 |
| Nc1ccc([C@@H](Br)CF)cc1 | 5 |
| Nc1ccc(C[C@@H](F)Br)cc1 | 0 |

**C12H24 (±2 kJ/mol)**

| isomer | ΔH relative to the lowest isomer listed (kJ/mol) |
| --- | --- |
| CC(C)(C)C/C=C/CC(C)(C)C | 34 |
| CC(C)(C)CCCCCC1CC1 | 90 |
| C[C@@H]1CCCC[C@H](C(C)(C)C)C1 | 6 |
| CC[C@@H]1CCCC[C@@H]1C(C)(C)C | 0 |